# Reaction enthalpies from bond strengths (computed, gas phase, 298.15 K, bond dissociation enthalpies in kJ/mol, from a machine-learned potential, ±2 kJ/mol)

CC(C)(C)CC=CC(=O)CC=O + C -> CC(=O)CC=O + C=CCC(C)(C)C; broken C-C in CC(C)(C)CC=CC(=O)CC=O 414.2, C-H in C 438.0; formed C-C in CC(=O)CC=O 355.6, C-H in C=CCC(C)(C)C 464.7; ΔH 852.2 - 820.3 = 31.9 kJ/mol